Geometry, computed (isolated molecules, Å, at the energy minimum)

19
C7H9NO2
C -0.211 1.824 0.402
H 2.049 -2.540 -1.352
H 0.514 2.016 1.193
O 1.532 0.906 -0.858
C -2.661 1.557 1.408
H 0.697 -2.752 0.623
C 0.653 -1.943 -0.107
H 1.968 0.074 -1.089
C 0.266 0.570 -0.341
H -0.622 -0.748 1.109
H 1.101 -0.421 1.339
C -0.671 0.269 -1.456
H -0.166 2.661 -0.294
C 0.334 -0.641 0.595
H -0.123 -2.174 -0.839
O 1.918 -1.798 -0.760
H -3.644 1.451 1.795
N -1.382 -0.008 -2.325
C -1.553 1.695 0.958
SMILES: C#CC[C@](O)(C#N)CCO

33
C12H17ClN2O
H 2.001 0.913 1.267
H 4.340 -1.638 -0.537
C -2.639 0.830 -2.294
C 3.748 -1.290 0.307
H 4.603 0.633 -0.262
H -4.937 0.203 -0.092
H 1.709 -1.667 0.968
C 2.256 -1.511 0.036
C -2.725 0.009 -0.178
C 2.523 0.844 0.310
H -2.362 1.184 -3.272
H 4.331 0.492 1.465
H 4.072 -1.846 1.184
C -0.416 0.209 -1.398
C 1.764 -0.181 -0.528
H -1.566 -1.309 1.025
C -3.994 0.317 -0.597
H -2.809 1.121 2.377
H -1.820 -0.114 3.160
N 0.352 -0.038 -0.409
O -0.842 1.177 1.882
C 3.921 0.240 0.489
H -3.243 -1.149 1.521
N -3.929 0.820 -1.874
C -1.851 0.342 -1.268
Cl 2.398 -0.056 -2.247
H 2.518 1.829 -0.151
C -1.986 0.422 2.219
H 2.041 -2.342 -0.632
H -0.356 0.691 1.197
H -4.714 1.125 -2.416
C -2.380 -0.593 1.149
H -0.008 0.331 -2.401
SMILES: OCCc1c[nH]cc1/C=N/C1(Cl)CCCC1